Conformers of Nc1c(F)cccc1CN[C@@H]1C[C@H]2CCCC[C@H]2O1, computed (gas phase, atoms numbered as in the SMILES, hydrogens last, from a machine-learned potential, ±0.004 eV)

| conformer | shape | ΔE (eV) |
| --- | --- | --- |
| 1 | H20-N1-C2-C3 146°; C7-C8-C9-N10 -121°; C8-C9-N10-C11 67°; C9-N10-C11-C12 179°; C12 on C13 equatorial; O19 on C18 axial; hydrogen bond N1-H···N10 2.20 Å | 0.000 |
| 2 | H20-N1-C2-C3 -143°; C7-C8-C9-N10 79°; C8-C9-N10-C11 61°; C9-N10-C11-C12 176°; C12 on C13 equatorial; O19 on C18 axial; hydrogen bond N1-H···O19 2.03 Å | 0.039 |
| 3 | H20-N1-C2-C3 147°; C7-C8-C9-N10 -122°; C8-C9-N10-C11 69°; C9-N10-C11-C12 176°; C12 on C13 axial; O19 on C18 equatorial; hydrogen bond N1-H···N10 2.18 Å | 0.087 |
| 4 | H20-N1-C2-C3 -18°; C7-C8-C9-N10 -13°; C8-C9-N10-C11 173°; C9-N10-C11-C12 177°; C12 on C13 equatorial; O19 on C18 axial | 0.173 |